Geometry and vibrations, computed (isolated molecules, Å, at the energy minimum)

CN(C)COC(=O)CB(O)O, C5H12BNO4

Harmonic vibrations (cm^-1): 20, 42, 75, 81, 117, 174, 206, 234, 243, 275, 324, 356, 408, 421, 451, 492, 560, 589, 628, 742, 786, 809, 858, 888, 910, 982, 1035, 1042, 1078, 1116, 1126, 1128, 1156, 1184, 1199, 1237, 1338, 1365, 1365, 1396, 1416, 1447, 1450, 1464, 1473, 1490, 1503, 1509, 1515, 1532, 1738, 2994, 2997, 3035, 3085, 3086, 3087, 3126, 3129, 3130, 3151, 3680, 3856
Zero-point energy: 5.166 eV
Entropy at 298.15 K (vibrations below 60 cm^-1 counted as 60): 463.5 J/(mol K)
Rotational constants (GHz): 2.684, 0.435, 0.413

23
CN(C)COC(=O)CB(O)O
C -1.8511 2.0563 1.0434
H 0.5035 1.0913 1.6662
C -0.6707 2.9107 -0.8783
H -1.7179 1.7101 2.0668
N -0.5581 2.4003 0.4772
O 1.8999 -0.7760 0.5927
H -0.6094 -1.9647 -1.0969
B 0.8858 -3.4025 -0.2452
C 0.8777 -0.8231 -0.0667
H 0.9714 -1.9284 -1.8363
H -2.4791 2.9450 1.0604
O 1.8899 -3.5126 0.6547
H -1.2860 3.8084 -0.8699
O 0.2220 -4.5120 -0.6707
O 0.0282 0.1962 -0.1433
H 0.3180 3.1756 -1.2491
H -2.3675 1.2759 0.4732
C 0.4537 -2.0113 -0.8744
H -1.1207 2.1863 -1.5664
H 2.2471 -2.6344 0.8539
H 0.5741 -5.3072 -0.2651
H 1.3766 1.7228 0.2476
C 0.4126 1.3933 0.6262

C=Cc1c2ccncc2cc2nnncc12, C12H8N4

Harmonic vibrations (cm^-1): 78, 91, 106, 136, 218, 229, 245, 266, 349, 393, 408, 420, 477, 496, 512, 529, 591, 624, 656, 678, 706, 720, 787, 805, 817, 843, 886, 904, 905, 956, 961, 972, 986, 994, 1016, 1029, 1053, 1120, 1144, 1210, 1227, 1265, 1294, 1317, 1330, 1374, 1375, 1399, 1428, 1438, 1469, 1488, 1523, 1571, 1615, 1625, 1658, 1678, 3149, 3152, 3159, 3188, 3194, 3199, 3215, 3246
Zero-point energy: 4.829 eV
Entropy at 298.15 K (vibrations below 60 cm^-1 counted as 60): 444.5 J/(mol K)
Rotational constants (GHz): 0.996, 0.450, 0.314

24
C=Cc1c2ccncc2cc2nnncc12
C -0.8988 -3.2720 0.3014
H 2.3134 -3.0655 0.8261
H 3.1150 -0.7259 0.6199
H -0.4976 3.1048 -0.9555
C -1.9318 0.8052 -0.5727
N 2.8621 1.8017 0.1629
H -2.0918 2.4171 0.7843
C -1.2559 -1.9849 0.0254
C -0.5523 0.3916 -0.2599
C 2.1034 -0.4373 0.3692
C -0.2647 -0.9634 0.0138
C 0.5119 1.3042 -0.2381
C 0.4318 2.6834 -0.5960
N 0.3796 -3.6734 0.5857
C 1.3012 -2.7516 0.5944
N 1.4418 3.5000 -0.5473
H -2.2906 -1.7465 -0.1699
H -1.6408 -4.0577 0.3128
C -2.5641 1.8257 0.0117
H -2.4587 0.2150 -1.3132
H -3.5787 2.0777 -0.2594
N 2.6785 3.0292 -0.1085
C 1.8207 0.8908 0.0919
C 1.0664 -1.3683 0.3211

O=C(CCl)OCC1CC1, C6H9ClO2

Harmonic vibrations (cm^-1): 32, 58, 72, 92, 182, 246, 286, 312, 402, 514, 580, 689, 780, 816, 830, 851, 887, 938, 949, 962, 1020, 1040, 1055, 1080, 1147, 1200, 1205, 1208, 1218, 1226, 1322, 1346, 1385, 1443, 1464, 1477, 1494, 1521, 1821, 3078, 3098, 3137, 3147, 3152, 3157, 3193, 3235, 3248
Zero-point energy: 3.942 eV
Entropy at 298.15 K (vibrations below 60 cm^-1 counted as 60): 413.2 J/(mol K)
Rotational constants (GHz): 4.407, 0.535, 0.528

18
O=C(CCl)OCC1CC1
H -1.7473 0.2064 -0.8198
O -0.7909 -0.1949 0.9024
H 1.4470 -1.3222 -2.0922
C -0.8565 0.5778 -0.3183
C -0.0014 0.3158 1.8577
O 0.6026 1.3475 1.7751
Cl 0.8653 0.0129 4.4228
H 0.9420 0.8567 -3.2578
H -1.0222 -0.8550 3.3240
H -0.9910 1.6251 -0.0560
C 0.4659 -0.8925 -1.9656
H -0.3369 -1.6084 -1.8702
H -0.8372 0.5483 -3.0395
H 0.4781 -1.5650 2.7275
C 0.0009 -0.6378 3.0332
H 1.2647 0.8056 -0.7868
C 0.3518 0.3770 -1.1725
C 0.1651 0.4026 -2.6639

CC[C@@H]1CN(CO)CO[C@@H]1S(N)(=O)=O, C7H16N2O4S

Harmonic vibrations (cm^-1): 55, 76, 92, 102, 131, 138, 171, 183, 197, 236, 254, 293, 315, 338, 356, 389, 405, 432, 454, 470, 493, 532, 561, 575, 639, 679, 774, 790, 870, 894, 896, 924, 949, 999, 1038, 1052, 1075, 1080, 1082, 1096, 1107, 1157, 1167, 1185, 1198, 1222, 1267, 1278, 1302, 1318, 1328, 1344, 1385, 1386, 1392, 1395, 1406, 1409, 1420, 1424, 1455, 1492, 1500, 1508, 1518, 1520, 1538, 1585, 3004, 3015, 3034, 3038, 3052, 3062, 3086, 3087, 3088, 3106, 3113, 3133, 3161, 3547, 3666, 3818
Zero-point energy: 6.900 eV
Entropy at 298.15 K (vibrations below 60 cm^-1 counted as 60): 504.1 J/(mol K)
Rotational constants (GHz): 0.973, 0.467, 0.368

30
CC[C@@H]1CN(CO)CO[C@@H]1S(N)(=O)=O
H -1.6750 2.8415 -3.0261
H 3.4436 -2.1986 0.7116
N -0.6818 1.6041 -1.1976
H -2.6293 -0.4245 2.7321
O -0.4635 0.9580 2.4290
H -2.6951 1.2502 -0.8814
C 0.7643 -0.2170 -0.3292
H 0.7131 -0.7221 -1.3009
H -1.7295 1.6515 0.5726
S -0.4500 -0.4584 2.2121
O -1.6731 -0.3044 -0.1205
H -1.7842 -1.6990 3.4536
O 0.5480 -1.2824 2.8211
C -0.8036 1.1948 -2.5840
H 1.7517 -2.5569 1.0011
C -1.7446 1.1166 -0.3749
H 2.3693 -2.4772 -0.6564
C 2.4349 -2.0316 0.3373
C -0.4610 -0.7625 0.4210
O -1.8317 1.9128 -3.2174
H -0.4924 -1.8506 0.3659
H 0.1655 1.3697 -3.0595
H 1.4033 1.6234 -1.2443
C 0.6035 1.2823 -0.5861
H -1.0740 0.1431 -2.7059
N -1.8905 -1.1054 2.6447
C 2.1240 -0.5419 0.2833
H 2.2027 -0.1071 1.2802
H 0.6807 1.8328 0.3520
H 2.8746 -0.0412 -0.3334

CN(C)c1ccc(OS(=O)(=O)O)cc1, C8H11NO4S

Harmonic vibrations (cm^-1): 33, 52, 64, 80, 122, 164, 186, 230, 244, 258, 304, 332, 367, 429, 435, 443, 478, 493, 526, 552, 564, 605, 651, 702, 740, 798, 810, 839, 872, 912, 952, 965, 971, 1027, 1087, 1136, 1138, 1156, 1176, 1185, 1201, 1225, 1250, 1267, 1334, 1353, 1385, 1447, 1463, 1482, 1487, 1497, 1504, 1519, 1538, 1558, 1628, 1660, 2988, 2993, 3087, 3090, 3138, 3148, 3205, 3215, 3229, 3231, 3792
Zero-point energy: 5.269 eV
Entropy at 298.15 K (vibrations below 60 cm^-1 counted as 60): 489.6 J/(mol K)
Rotational constants (GHz): 1.948, 0.284, 0.266

25
CN(C)c1ccc(OS(=O)(=O)O)cc1
H -0.6879 -2.4481 -1.0407
C 0.4317 0.1611 0.8551
H -1.8839 1.6426 -1.1709
C -0.3827 1.1597 0.2896
H 0.1393 -0.8740 -3.7589
S -1.9072 -0.4499 -3.7017
N 1.3431 0.4599 1.8542
C -1.2670 0.8694 -0.7384
H 0.8811 -1.9546 0.7796
H 2.4476 -1.3168 2.0114
H 1.9812 1.7994 3.2964
O -2.2942 -0.7594 -2.2057
H 1.0841 -1.2144 3.1387
C 1.2012 1.7251 2.5445
C -0.5848 -1.4390 -0.6684
C -1.3559 -0.4275 -1.2104
H 2.5418 -0.2374 3.3908
O -2.9620 -0.9711 -4.4702
O -0.6595 -1.3910 -3.9209
H 0.2276 1.8320 3.0369
C 1.8706 -0.6385 2.6374
C 0.2989 -1.1493 0.3618
H 1.3309 2.5561 1.8537
O -1.4596 0.8912 -3.8143
H -0.3342 2.1745 0.6502

COc1cc(F)cc(/C(CN)=N\O)c1C, C10H13FN2O2

Harmonic vibrations (cm^-1): 34, 54, 80, 105, 125, 135, 165, 202, 211, 222, 237, 275, 290, 313, 331, 360, 373, 407, 442, 456, 498, 529, 558, 573, 621, 652, 706, 760, 778, 843, 860, 874, 892, 898, 978, 1006, 1036, 1060, 1086, 1109, 1168, 1177, 1183, 1203, 1217, 1232, 1268, 1317, 1357, 1385, 1387, 1400, 1423, 1452, 1484, 1486, 1488, 1500, 1508, 1514, 1526, 1645, 1659, 1664, 1701, 3025, 3048, 3054, 3095, 3110, 3120, 3149, 3161, 3211, 3237, 3495, 3582, 3837
Zero-point energy: 6.112 eV
Entropy at 298.15 K (vibrations below 60 cm^-1 counted as 60): 513.2 J/(mol K)
Rotational constants (GHz): 0.772, 0.439, 0.360

28
COc1cc(F)cc(/C(CN)=N\O)c1C
H -1.8381 -0.4994 -3.7693
H 1.7378 2.3072 0.0907
H 0.8399 2.5565 2.2768
H 2.2631 1.7458 2.9227
H 1.1520 -2.3454 -0.4957
C -1.2886 1.0437 0.9928
C 0.1149 -0.4879 -0.2787
C -1.6249 -1.4660 -3.3103
H -1.4630 1.6625 1.8604
C -2.0881 0.1538 -1.1146
H -2.5443 -1.8832 -2.8970
C 0.9239 0.4600 1.9034
N 1.2990 -0.4631 2.7053
C -0.8993 -0.5527 -1.2512
C -2.2493 0.9380 0.0166
C 1.3705 -1.2781 -0.4955
H -2.8800 0.1157 -1.8446
H 0.9921 -2.2385 3.1525
O 0.6255 -1.6709 2.4706
F -3.4001 1.6195 0.1515
C 1.5963 1.7993 2.0648
H 2.0976 -1.0818 0.2872
H -1.2238 -2.1416 -4.0577
O -0.6256 -1.3505 -2.3147
H 3.0564 1.5497 0.6626
N 2.3496 2.2358 0.8941
H 1.8105 -1.0391 -1.4632
C -0.1039 0.3107 0.8404